Computed tautomers (isolated molecules, 298.15 K, ±0.6 kcal/mol)

tautomer A	tautomer B	ΔH (A to B) (kcal/mol)	ΔG (A to B) (kcal/mol)
NCC1CC([N+](=O)[O-])OC1=O	NCc1cc([NH+]([O-])O)oc1O	46.0	45.6
NCC1CC([N+](=O)[O-])OC1=O	NCC1=C(O)OC([N+](=O)[O-])C1	21.4	21.5
NCC1CC([N+](=O)[O-])OC1=O	NCC1C=C([NH+]([O-])O)OC1=O	40.7	39.7
NCC1CC([N+](=O)[O-])OC1=O	NCC1=C(O)OC(=[N+]([O-])O)C1	35.4	35.3
COC(=O)C(NC(=O)c1ccccc1)[N+](=O)[O-]	COC(=O)C(NC(=O)c1ccccc1)=[N+]([O-])O	8.5	9.4
COC(=O)C(NC(=O)c1ccccc1)[N+](=O)[O-]	COC(O)=C(NC(=O)c1ccccc1)[N+](=O)[O-]	13.9	14.7
COC(=O)C(NC(=O)c1ccccc1)[N+](=O)[O-]	COC(O)=C(N=C(O)c1ccccc1)[N+](=O)[O-]	26.7	27.7
COC(=O)C(NC(=O)c1ccccc1)[N+](=O)[O-]	COC(=O)C(N=C(O)c1ccccc1)[N+](=O)[O-]	14.1	14.9
ON=Cc1cnnnc1	O=NCc1cnnnc1	18.4	17.9
ON=Cc1cnnnc1	ON=C=C1C=NNN=C1	23.4	23.1
ON=Cc1cnnnc1	O=NC=C1C=NNN=C1	14.1	14.5
C=CCC(=O)Nc1cccc(C(=O)O)c1	C=CCC(O)=Nc1cccc(C(=O)O)c1	11.1	11.5
C=CCC(=O)Nc1cccc(C(=O)O)c1	C=CC=C(O)Nc1cccc(C(=O)O)c1	19.8	19.8
CSCNC(=O)c1cccc(C=O)c1	CSCN=C(O)c1cccc(C=O)c1	11.2	11.4
C=C(C(=O)NC(N)=O)c1nocc1F	C=C(C(O)=NC(N)=O)c1nocc1F	8.6	8.6
C=C(C(=O)NC(N)=O)c1nocc1F	C=C(C(O)=NC(=N)O)c1nocc1F	21.3	21.8
C=C(C(=O)NC(N)=O)c1nocc1F	C=C(C(=O)N=C(N)O)c1nocc1F	10.7	10.6
C=C(C(=O)NC(N)=O)c1nocc1F	C=C(C(=O)NC(=N)O)c1nocc1F	16.2	16.5